Calculated electron affinities of radicals (isolated molecules, 298.15 K, ±0.5 kcal/mol)

| radical | anion | electron affinity (kcal/mol) |
| --- | --- | --- |
| CC(=N[O])N1CCCO1 | CC(=N[O-])N1CCCO1 | 41.2 |
| [O]C(=O)C1CNC1=O | O=C([O-])C1CNC1=O | 87.4 |
| O=C(O)[C]1CNC1=O | O=C(O)[C-]1CNC1=O | 68.5 |
| O=C(O)C1C[N]C1=O | O=C(O)C1C[N-]C1=O | 81.7 |